Calculated vibrations (isolated molecules, harmonic)

CC(=O)C[C@@H]1C[C@@H]1C(F)(F)F, C7H9F3O

Frequencies (harmonic, cm-1): 33, 48, 50, 132, 138, 177, 254, 295, 338, 378, 420, 462, 482, 536, 593, 602, 666, 785, 818, 838, 857, 871, 958, 975, 1029, 1067, 1073, 1083, 1138, 1159, 1180, 1187, 1202, 1231, 1265, 1301, 1346, 1397, 1439, 1458, 1472, 1478, 1487, 1519, 1780, 3030, 3042, 3108, 3114, 3156, 3165, 3189, 3202, 3250
Zero-point energy: 402.3 kJ/mol
Entropy at 298.15 K (vibrations below 60 cm^-1 counted as 60): 437.0 J/(mol K)
Rotational constants (GHz): 1.721, 0.787, 0.680

CC(=O)C[C@@H]1C[C@H]1C(F)(F)F, C7H9F3O

Frequencies (harmonic, cm-1): 17, 46, 63, 93, 111, 147, 230, 253, 336, 384, 402, 458, 476, 542, 576, 618, 651, 788, 827, 830, 876, 929, 955, 976, 992, 1071, 1079, 1097, 1118, 1166, 1184, 1192, 1199, 1234, 1266, 1304, 1341, 1394, 1414, 1451, 1471, 1477, 1487, 1529, 1780, 3024, 3045, 3062, 3114, 3155, 3166, 3189, 3193, 3251
Zero-point energy: 400.9 kJ/mol
Entropy at 298.15 K (vibrations below 60 cm^-1 counted as 60): 446.5 J/(mol K)
Rotational constants (GHz): 2.818, 0.466, 0.453

NC[C@@H]1C[C@@H](c2ccccc2)OC1=O, C11H13NO2

Frequencies (harmonic, cm-1): 33, 48, 69, 108, 145, 210, 229, 254, 295, 343, 373, 409, 482, 495, 555, 585, 617, 627, 709, 722, 748, 778, 797, 820, 863, 871, 919, 936, 984, 992, 994, 1001, 1009, 1017, 1050, 1062, 1092, 1110, 1133, 1172, 1175, 1185, 1202, 1209, 1244, 1276, 1318, 1319, 1340, 1354, 1361, 1388, 1394, 1424, 1484, 1500, 1506, 1534, 1633, 1655, 1662, 1838, 3020, 3044, 3075, 3086, 3093, 3138, 3165, 3185, 3195, 3205, 3212, 3510, 3599
Zero-point energy: 593.3 kJ/mol
Entropy at 298.15 K (vibrations below 60 cm^-1 counted as 60): 457.3 J/(mol K)
Rotational constants (GHz): 1.648, 0.404, 0.368

NC[C@@H]1C[C@H](c2ccccc2)OC1=O, C11H13NO2

Frequencies (harmonic, cm-1): 22, 42, 78, 120, 131, 217, 239, 261, 294, 296, 326, 408, 487, 497, 560, 604, 616, 625, 667, 709, 751, 770, 802, 843, 859, 871, 924, 935, 957, 989, 992, 1007, 1009, 1019, 1050, 1062, 1099, 1115, 1132, 1172, 1178, 1199, 1207, 1221, 1249, 1268, 1315, 1324, 1352, 1357, 1362, 1384, 1406, 1422, 1491, 1500, 1505, 1536, 1637, 1657, 1662, 1834, 3022, 3043, 3044, 3073, 3086, 3134, 3172, 3181, 3190, 3199, 3209, 3511, 3600
Zero-point energy: 592.7 kJ/mol
Entropy at 298.15 K (vibrations below 60 cm^-1 counted as 60): 457.8 J/(mol K)
Rotational constants (GHz): 1.584, 0.379, 0.368

NC(=O)c1cocc1[N+](=O)[O-], C5H4N2O4

Frequencies (harmonic, cm-1): 42, 50, 188, 229, 230, 244, 375, 394, 398, 493, 570, 616, 621, 669, 672, 754, 769, 843, 847, 871, 888, 1091, 1107, 1133, 1200, 1233, 1260, 1389, 1398, 1443, 1559, 1580, 1610, 1640, 1750, 3305, 3309, 3568, 3721
Zero-point energy: 263.5 kJ/mol
Entropy at 298.15 K (vibrations below 60 cm^-1 counted as 60): 397.6 J/(mol K)
Rotational constants (GHz): 1.621, 1.079, 0.648